Calculated reaction enthalpies from bond strengths (isolated molecules, 298.15 K, bond dissociation enthalpies in kJ/mol, machine-learned potential, ±2 kJ/mol)

O=C(C=CCO)CCO + water, O → hydrogen peroxide, OO + CC=CC(=O)CCO; broken O-C in O=C(C=CCO)CCO 319.3, O-H in water, O 496.4; formed O-O in hydrogen peroxide, OO 209.5, C-H in CC=CC(=O)CCO 355.3; ΔH 815.7 - 564.8 = 250.9 kJ/mol